## Calculated conformers (gas phase, atoms numbered as in the SMILES, hydrogens last, ±0.004 eV)

### CC(=O)/C=C/[C@@H]1C[C@H]1c1ccco1

| conformer | shape | relative energy (eV) |
| --- | --- | --- |
| 1 | C1-C2-C4-C5 -179°; C4-C5-C6-C7 -148°; C7-C8-C9-C10 -152° | 0.000 |
| 2 | C1-C2-C4-C5 1°; C4-C5-C6-C7 3°; C7-C8-C9-C10 -151° | 0.044 |
| 3 | C1-C2-C4-C5 1°; C4-C5-C6-C7 -6°; C7-C8-C9-C10 -150° | 0.044 |
| 4 | C1-C2-C4-C5 0°; C4-C5-C6-C7 -1°; C7-C8-C9-C10 -16° | 0.069 |
| 5 | C1-C2-C4-C5 177°; C4-C5-C6-C7 -3°; C7-C8-C9-C10 144° | 0.150 |

### CC(=O)/C=C\[C@@H]1C[C@H]1c1ccco1

| conformer | shape | relative energy (eV) |
| --- | --- | --- |
| 1 | C1-C2-C4-C5 174°; C4-C5-C6-C7 -154°; C7-C8-C9-C10 87° | 0.000 |
| 2 | C1-C2-C4-C5 172°; C4-C5-C6-C7 -157°; C7-C8-C9-C10 90° | 0.000 |
| 3 | C1-C2-C4-C5 -2°; C4-C5-C6-C7 -154°; C7-C8-C9-C10 -148° | 0.058 |

### CC(=O)N1[C@@H](O)N[C@@H](/C(N)=C\C2CCCCC2)[C@H]2CC[C@@H]21

| conformer | shape | relative energy (eV) |
| --- | --- | --- |
| 1 | C1-C2-N4-C5 -180°; N4-C5-O6-H26 -54°; N7-C8-C9-N10 44°; C8-C9-N10-H29 -167°; C9-C11-C12-C13 71°; C11 on C12 equatorial; hydrogen bond O6-H···O3 1.88 Å | 0.000 |
| 2 | C1-C2-N4-C5 -177°; N4-C5-O6-H26 -49°; N7-C8-C9-N10 17°; C8-C9-N10-H29 179°; C9-C11-C12-C13 106°; C11 on C12 equatorial; hydrogen bond O6-H···O3 1.83 Å | 0.028 |
| 3 | C1-C2-N4-C5 -1°; N4-C5-O6-H26 62°; N7-C8-C9-N10 44°; C8-C9-N10-H29 -168°; C9-C11-C12-C13 -108°; C11 on C12 equatorial | 0.062 |
| 4 | C1-C2-N4-C5 -177°; N4-C5-O6-H26 58°; N7-C8-C9-N10 40°; C8-C9-N10-H29 -39°; C9-C11-C12-C13 -136°; C11 on C12 equatorial | 0.136 |
| 5 | C1-C2-N4-C5 3°; N4-C5-O6-H26 169°; N7-C8-C9-N10 17°; C8-C9-N10-H29 -62°; C9-C11-C12-C13 106°; C11 on C12 equatorial | 0.215 |

### CSc1cnno1

| conformer | shape | relative energy (eV) |
| --- | --- | --- |
| 1 | C1-S2-C3-C4 -180° | 0.000 |
| 2 | C1-S2-C3-C4 1° | 0.000 |

### C=CO[C@@H](/C=C/B(O)O)c1ccccc1

| conformer | shape | relative energy (eV) |
| --- | --- | --- |
| 1 | C1-C2-O3-C4 -7°; C2-O3-C4-C5 81°; O3-C4-C5-C6 6°; C5-C6-B7-O8 2°; C6-B7-O8-H22 -179° | 0.000 |
| 2 | C1-C2-O3-C4 0°; C2-O3-C4-C5 76°; O3-C4-C5-C6 -134°; C5-C6-B7-O8 2°; C6-B7-O8-H22 -179° | 0.023 |
| 3 | C1-C2-O3-C4 -7°; C2-O3-C4-C5 81°; O3-C4-C5-C6 7°; C5-C6-B7-O8 0°; C6-B7-O8-H22 0° | 0.031 |

### C=CO[C@@H](/C=C\B(O)O)c1ccccc1

| conformer | shape | relative energy (eV) |
| --- | --- | --- |
| 1 | C1-C2-O3-C4 3°; C2-O3-C4-C5 166°; O3-C4-C5-C6 -134°; C5-C6-B7-O8 -10°; C6-B7-O8-H22 179° | 0.000 |
| 2 | C1-C2-O3-C4 4°; C2-O3-C4-C5 165°; O3-C4-C5-C6 -134°; C5-C6-B7-O8 -9°; C6-B7-O8-H22 178° | 0.125 |
| 3 | C1-C2-O3-C4 2°; C2-O3-C4-C5 78°; O3-C4-C5-C6 -139°; C5-C6-B7-O8 -2°; C6-B7-O8-H22 178° | 0.142 |
| 4 | C1-C2-O3-C4 177°; C2-O3-C4-C5 170°; O3-C4-C5-C6 -133°; C5-C6-B7-O8 -11°; C6-B7-O8-H22 178° | 0.183 |